# Calculated conformers (gas phase, atoms numbered as in the SMILES, hydrogens last, ±0.004 eV)

## O=[N+]([O-])c1ccc(/C=C/CCCl)cc1

conformer  shape                                                                          relative energy (eV)
1          O1-N2-C4-C5 1°; C6-C7-C8-C9 -11°; C8-C9-C10-C11 -118°; C9-C10-C11-Cl12 -64°    0.000
2          O1-N2-C4-C5 -180°; C6-C7-C8-C9 167°; C8-C9-C10-C11 115°; C9-C10-C11-Cl12 178°  0.012
3          O1-N2-C4-C5 1°; C6-C7-C8-C9 -16°; C8-C9-C10-C11 118°; C9-C10-C11-Cl12 -65°     0.013
4          O1-N2-C4-C5 -1°; C6-C7-C8-C9 166°; C8-C9-C10-C11 0°; C9-C10-C11-Cl12 -180°     0.044
5          O1-N2-C4-C5 -179°; C6-C7-C8-C9 11°; C8-C9-C10-C11 0°; C9-C10-C11-Cl12 70°      0.045

## O=[N+]([O-])c1ccc(/C=C\CCCl)cc1

conformer  shape                                                                         relative energy (eV)
1          O1-N2-C4-C5 179°; C6-C7-C8-C9 135°; C8-C9-C10-C11 126°; C9-C10-C11-Cl12 -65°  0.000
2          O1-N2-C4-C5 0°; C6-C7-C8-C9 -141°; C8-C9-C10-C11 137°; C9-C10-C11-Cl12 66°    0.009
3          O1-N2-C4-C5 -1°; C6-C7-C8-C9 40°; C8-C9-C10-C11 133°; C9-C10-C11-Cl12 178°    0.023